# Reaction enthalpies from bond strengths, computed (gas phase, 298.15 K, bond dissociation enthalpies in kJ/mol, ±2 kJ/mol)

O=CCCCCP(=O)(O)O + hydrogen peroxide (OO) -> O=CCO + O=P(O)(O)CCCO; broken C-C in O=CCCCCP(=O)(O)O 356.7, O-O in hydrogen peroxide (OO) 209.5; formed C-O in O=CCO 369.5, C-O in O=P(O)(O)CCCO 417.6; ΔH 566.2 - 787.1 = -220.9 kJ/mol